## Computed bond dissociation enthalpy by substituent (gas phase, 298.15 K, from a machine-learned potential, ±2 kJ/mol)

substituent: molecule, product, bond dissociation enthalpy (kJ/mol)
isopropyl: CC(C)C(C#N)Cc1ccccc1, CC(C)[C](C#N)Cc1ccccc1 + [H], 378.0
hydroxy: N#CC(O)Cc1ccccc1, N#C[C](O)Cc1ccccc1 + [H], 365.6
4-aminophenyl: N#CC(Cc1ccccc1)c1ccc(N)cc1, N#C[C](Cc1ccccc1)c1ccc(N)cc1 + [H], 337.3
H: N#CCCc1ccccc1, N#C[CH]Cc1ccccc1 + [H], 390.8
phenyl: N#CC(Cc1ccccc1)c1ccccc1, N#C[C](Cc1ccccc1)c1ccccc1 + [H], 344.2